Calculated conformers (isolated molecules, atoms numbered as in the SMILES, hydrogens last, ±0.1 kcal/mol):

**CC[C@@H](C)C(F)(F)[C@H]1[C@@H](OC)CCN1P(C)C**

{"conformer": "1", "shape": "C1-C2-C3-C4 68°; C2-C3-C5-F6 53°; C3-C5-C8-C9 -172°; C8-C9-O10-C11 -76°; C13-N14-P15-C16 55°", "relative_energy_kcal_per_mol": 0.00}
{"conformer": "2", "shape": "C1-C2-C3-C4 60°; C2-C3-C5-F6 43°; C3-C5-C8-C9 -47°; C8-C9-O10-C11 -171°; C13-N14-P15-C16 70°", "relative_energy_kcal_per_mol": 2.44}
{"conformer": "3", "shape": "C1-C2-C3-C4 -62°; C2-C3-C5-F6 169°; C3-C5-C8-C9 57°; C8-C9-O10-C11 -161°; C13-N14-P15-C16 66°", "relative_energy_kcal_per_mol": 2.55}
{"conformer": "4", "shape": "C1-C2-C3-C4 -62°; C2-C3-C5-F6 43°; C3-C5-C8-C9 -171°; C8-C9-O10-C11 -173°; C13-N14-P15-C16 54°", "relative_energy_kcal_per_mol": 2.58}
{"conformer": "5", "shape": "C1-C2-C3-C4 -61°; C2-C3-C5-F6 42°; C3-C5-C8-C9 -176°; C8-C9-O10-C11 95°; C13-N14-P15-C16 55°", "relative_energy_kcal_per_mol": 4.40}

**CC(=O)n1nnnc1O[C@@](Br)(C(=O)Nc1ccnnn1)[N+](=O)[O-]**

{"conformer": "1", "shape": "C1-C2-N4-N5 2°; N7-C8-O9-C10 6°; C8-O9-C10-Br11 66°; O9-C10-C12-O13 164°; C10-C12-N14-C15 -178°", "relative_energy_kcal_per_mol": 0.00}
{"conformer": "2", "shape": "C1-C2-N4-N5 0°; N7-C8-O9-C10 -7°; C8-O9-C10-Br11 -175°; O9-C10-C12-O13 -25°; C10-C12-N14-C15 177°; hydrogen bond N14-H···O22 1.93 Å", "relative_energy_kcal_per_mol": 0.29}
{"conformer": "3", "shape": "C1-C2-N4-N5 0°; N7-C8-O9-C10 3°; C8-O9-C10-Br11 -76°; O9-C10-C12-O13 40°; C10-C12-N14-C15 -178°", "relative_energy_kcal_per_mol": 1.08}